**Bond dissociation enthalpies (computed, isolated molecules, 298.15 K, ±0.019 eV)**

CSSCC(C)=O:

bond  radicals formed                       bond dissociation enthalpy (eV)
C-S   methyl radical ([CH3]) + CC(=O)CS[S]  2.609
S-S   C[S] + CC(=O)C[S]                     2.833
C-S   CS[S] + [CH2]C(C)=O                   2.283
C-C   [CH2]SSC + acetyl radical (C[C]=O)    3.351
C-C   CSSC[C]=O + methyl radical ([CH3])    3.669
C-H   [CH2]SSCC(C)=O + hydrogen atom ([H])  4.164
C-H   CSS[CH]C(C)=O + hydrogen atom ([H])   3.774
C-H   [CH2]C(=O)CSSC + hydrogen atom ([H])  4.174

FCc1ccn[nH]1:

bond  radicals formed                        bond dissociation enthalpy (eV)
C-F   fluorine atom ([F]) + [CH2]c1ccn[nH]1  4.243
C-C   [CH2]F + [c]1ccn[nH]1                  4.773
C-H   F[CH]c1ccn[nH]1 + hydrogen atom ([H])  3.819
C-H   FCc1[c]cn[nH]1 + hydrogen atom ([H])   5.230
C-H   FCc1c[c]n[nH]1 + hydrogen atom ([H])   5.084
N-H   FCC1=CC=N[N]1 + hydrogen atom ([H])    4.597

Sc1ccncn1:

bond  radicals formed                       bond dissociation enthalpy (eV)
C-S   sulfanyl radical ([SH]) + [c]1ccncn1  3.692
S-H   [S]c1ccncn1 + hydrogen atom ([H])     3.875
C-H   Sc1[c]cncn1 + hydrogen atom ([H])     4.967
C-H   Sc1c[c]ncn1 + hydrogen atom ([H])     4.652
C-H   Sc1ccn[c]n1 + hydrogen atom ([H])     4.722